## Enthalpies of isomers, calculated (isolated molecules, 298.15 K)

### C7H7ClS (±1.7 kJ/mol)

| isomer | relative enthalpy (kJ/mol) |
| --- | --- |
| C=Cc1ccc(CCl)s1 | 61.2 |
| CSc1cccc(Cl)c1 | 0.0 |
| C/C(=C\Cl)c1cccs1 | 53.6 |
| C=CCc1ccc(Cl)s1 | 89.3 |
| C=C(C)c1ccc(Cl)s1 | 68.3 |

### C9H10O2 (±0.9 kJ/mol)

| isomer | relative enthalpy (kJ/mol) |
| --- | --- |
| C=C(C)[C@H]1O[C@H]1c1ccco1 | 2.4 |
| C=C(C)[C@H]1O[C@@H]1c1ccco1 | 0.0 |

### C7H11F3O (±0.9 kJ/mol)

| isomer | relative enthalpy (kJ/mol) |
| --- | --- |
| OC[C@H]1CCC[C@H]1C(F)(F)F | 9.5 |
| OC[C@H]1CCC[C@@H]1C(F)(F)F | 0.0 |

### C6H7BrO2 (±1.7 kJ/mol)

| isomer | relative enthalpy (kJ/mol) |
| --- | --- |
| C=C/C=C(\OC)C(=O)Br | 0.0 |
| C=C[C@H](Br)O/C=C/C=O | 27.8 |

### C8H10O (±0.8 kJ/mol)

| isomer | relative enthalpy (kJ/mol) |
| --- | --- |
| C=C/C=C\C(=C)[C@H]1CO1 | 13.3 |
| C=C/C=C/C(=C)[C@H]1CO1 | 0.0 |

### C13H12N2O (±1.1 kJ/mol)

| isomer | relative enthalpy (kJ/mol) |
| --- | --- |
| c1ccc(O[C@H]2N[C@@H]2c2ccncc2)cc1 | 0.0 |
| c1ccc(O[C@H]2N[C@H]2c2ccncc2)cc1 | 3.8 |

### C6H9NO3 (±1.9 kJ/mol)

| isomer | relative enthalpy (kJ/mol) |
| --- | --- |
| CC(=O)C[C@H](N=O)[C@H]1CO1 | 305.1 |
| CC(=O)CC(=N)OCC=O | 32.3 |
| C=CCOC(=N)CC(=O)O | 1.3 |
| CC(=O)CN(C=O)CC=O | 0.0 |
| C=CC[C@H](N=O)C(=O)OC | 240.4 |
| C#CCOC(=O)NCCO | 114.7 |
| N=C(C[C@H]1CO1)OCC=O | 152.0 |
| O=CCN(C=O)C[C@H]1CO1 | 117.1 |

### C5H8F3NS (±1.9 kJ/mol)

| isomer | relative enthalpy (kJ/mol) |
| --- | --- |
| CN(C)CC(=S)C(F)(F)F | 46.3 |
| CN(/C=C/S)CC(F)(F)F | 0.0 |